Bridge cut from gold, Au42, calculated:

Root-mean-square spreads of the atoms along three axes (Å): as cut 7.5 × 3.3 × 1.0, relaxed 3.3 × 2.4 × 1.8

Energy released: 33.0 eV, error not measured

As cut (Å):
Au -12.14 -0.01 0.03
Au -12.13 -0.03 4.05
Au -12.12 0.01 8.08
Au -10.11 0.01 -2.01
Au -10.10 -0.02 2.02
Au -10.13 0.01 6.07
Au -10.09 2.06 0.02
Au -10.10 1.98 4.07
Au -10.10 2.00 8.10
Au -8.10 0.00 0.01
Au -8.07 0.01 4.05
Au -8.10 -0.00 8.09
Au -8.08 2.00 6.08
Au -6.09 0.03 6.05
Au -6.05 2.03 8.16
Au -4.06 0.03 8.11
Au -4.06 2.04 6.09
Au -2.02 0.03 -2.03
Au -2.00 0.00 2.00
Au -2.05 -0.01 6.02
Au -2.01 2.06 8.10
Au -0.04 0.01 0.04
Au 0.01 0.01 4.06
Au -0.02 0.01 8.10
Au 0.02 2.03 2.03
Au 0.03 2.00 6.04
Au 2.03 0.01 6.09
Au 2.00 2.02 8.08
Au 4.04 -0.01 8.10
Au 4.06 2.07 6.04
Au 6.08 -0.00 6.07
Au 6.03 2.02 8.08
Au 8.07 -0.01 0.05
Au 8.11 -0.03 4.07
Au 8.07 -0.03 8.12
Au 8.06 2.06 2.02
Au 8.09 2.02 6.08
Au 10.14 -0.01 -2.01
Au 10.11 0.00 2.00
Au 10.10 -0.01 6.05
Au 10.12 2.03 -0.00
Au 10.15 2.03 4.04

Relaxed (Å):
Au -5.27 1.36 -0.61
Au -6.40 0.20 1.58
Au -7.29 -0.78 3.97
Au -2.61 1.30 -1.06
Au -3.73 -0.23 0.92
Au -4.69 -1.04 3.29
Au -2.68 2.51 1.33
Au -5.37 2.74 1.67
Au -5.91 1.53 4.06
Au -1.07 -0.28 0.48
Au -2.12 -1.45 2.73
Au -5.38 -0.44 5.91
Au -4.06 3.44 3.84
Au -3.18 -2.00 5.30
Au -4.30 2.06 6.27
Au -3.18 -0.17 7.43
Au -2.54 4.11 5.93
Au -1.45 3.10 3.59
Au -2.52 0.65 4.63
Au -1.50 -2.36 7.36
Au -2.18 2.29 8.09
Au 0.12 0.46 3.93
Au -0.51 -2.13 4.79
Au -0.64 0.02 8.30
Au -0.48 2.09 5.97
Au -0.57 4.50 7.69
Au 1.07 -1.69 6.95
Au 0.75 2.32 8.53
Au 2.03 -0.03 8.88
Au 1.70 3.81 6.36
Au 3.44 -0.56 6.58
Au 3.33 2.02 7.64
Au 0.54 -1.67 2.22
Au 2.16 -1.64 4.45
Au 5.49 1.13 6.22
Au 1.20 3.12 3.80
Au 3.46 2.30 4.91
Au 1.57 0.05 0.31
Au 3.26 -1.37 1.95
Au 4.43 -0.13 4.04
Au 0.04 2.03 1.53
Au 2.58 1.23 2.51

Horse cut from different solids and heated, 1.5 ps at each temperature:

cut from           atoms       300 K                         700 K                         1100 K                        1600 K                        2200 K
zinc oxide         Zn21O21     loses its shape without heat  loses its shape without heat  loses its shape without heat  loses its shape without heat  loses its shape without heat
silicon            H82Si72     holds its shape               holds its shape               holds its shape               holds its shape               holds its shape
diamond            C43H62      holds its shape               holds its shape               bends but holds               holds its shape               bends but holds
copper             Cu60        loses its shape without heat  loses its shape without heat  loses its shape without heat  loses its shape without heat  loses its shape without heat
magnesium oxide    Mg30O30     holds its shape               holds its shape               holds its shape               bends but holds               rearranges
silicon            H62Si51     holds its shape               holds its shape               holds its shape               holds its shape               bends but holds
germanium          Ge55H62     holds its shape               holds its shape               holds its shape               holds its shape               breaks up
silicon carbide    C17H56Si19  holds its shape               holds its shape               holds its shape               holds its shape               bends but holds
gold               Au56        loses its shape without heat  loses its shape without heat  loses its shape without heat  loses its shape without heat  loses its shape without heat
lithium fluoride   Li26F26     bends but holds               loses its order               loses its order               loses its order               loses its order
silicon carbide    C29H70Si28  holds its shape               holds its shape               holds its shape               holds its shape               holds its shape
table salt         Na26Cl26    loses its shape without heat  loses its shape without heat  loses its shape without heat  loses its shape without heat  loses its shape without heat
gallium nitride    Ga17N17     bends but holds               bends but holds               bends but holds               loses a piece                 loses a piece
silicon            H46Si35     holds its shape               holds its shape               holds its shape               holds its shape               holds its shape
copper chloride    Cu23Cl23    loses its shape without heat  loses its shape without heat  loses its shape without heat  loses its shape without heat  loses its shape without heat
diamond            C37H46      holds its shape               holds its shape               holds its shape               holds its shape               holds its shape
copper chloride    Cu15Cl15    loses its shape without heat  loses its shape without heat  loses its shape without heat  loses its shape without heat  loses its shape without heat
germanium          Ge69H80     holds its shape               holds its shape               holds its shape               holds its shape               holds its shape
gold               Au66        loses its shape without heat  loses its shape without heat  loses its shape without heat  loses its shape without heat  loses its shape without heat
copper chloride    Cu19Cl19    loses its shape without heat  loses its shape without heat  loses its shape without heat  loses its shape without heat  loses its shape without heat
germanium          Ge60H70     holds its shape               holds its shape               holds its shape               holds its shape               loses a piece
silicon            H74Si62     holds its shape               holds its shape               holds its shape               holds its shape               holds its shape
gold               Au60        loses its shape without heat  loses its shape without heat  loses its shape without heat  loses its shape without heat  loses its shape without heat
silicon            H82Si74     holds its shape               holds its shape               holds its shape               holds its shape               holds its shape
gallium nitride    Ga13N13     bends but holds               bends but holds               bends but holds               bends but holds               rearranges
silver chloride    Ag34Cl34    loses its shape without heat  loses its shape without heat  loses its shape without heat  loses its shape without heat  loses its shape without heat
copper             Cu68        loses its shape without heat  loses its shape without heat  loses its shape without heat  loses its shape without heat  loses its shape without heat
copper             Cu48        loses its shape without heat  loses its shape without heat  loses its shape without heat  loses its shape without heat  loses its shape without heat
potassium bromide  K29Br29     bends but holds               bends but holds               rearranges                    loses its order               loses its order and sheds a piece
diamond            C36H48      holds its shape               holds its shape               holds its shape               holds its shape               holds its shape
silicon            H56Si43     holds its shape               holds its shape               holds its shape               holds its shape               bends but holds
silicon            H46Si38     holds its shape               holds its shape               holds its shape               bends but holds               holds its shape
potassium bromide  K30Br30     loses its shape without heat  loses its shape without heat  loses its shape without heat  loses its shape without heat  loses its shape without heat
silicon            H36Si30     holds its shape               holds its shape               holds its shape               holds its shape               holds its shape
potassium bromide  K25Br25     bends but holds               bends but holds               rearranges                    rearranges                    loses its order and sheds a piece
gallium nitride    Ga21N21     bends but holds               bends but holds               bends but holds               bends but holds               bends but holds
silicon            H52Si53     holds its shape               holds its shape               holds its shape               holds its shape               holds its shape
silicon            H60Si64     holds its shape               holds its shape               holds its shape               holds its shape               holds its shape
magnesium oxide    Mg27O27     bends but holds               bends but holds               bends but holds               rearranges                    rearranges
copper             Cu60        loses its shape without heat  loses its shape without heat  loses its shape without heat  loses its shape without heat  loses its shape without heat
gold               Au68        loses its shape without heat  loses its shape without heat  loses its shape without heat  loses its shape without heat  loses its shape without heat
table salt         Na23Cl23    bends but holds               bends but holds               bends but holds               loses its order               loses its order and sheds a piece
lithium fluoride   Li23F23     bends but holds               bends but holds               rearranges                    loses its order               loses its order